Calculated geometry (isolated molecules, Å, at the energy minimum)

CN(C)[C@]1(N)OCCC[C@@H]1NO, C7H17N3O2:

Rotational constants (GHz): 1.112, 0.959, 0.714

29
CN(C)[C@]1(N)OCCC[C@@H]1NO C7H17N3O2
C -2.164 -0.187 1.286
N -0.983 0.423 0.687
C -1.300 1.789 0.290
C -0.383 -0.422 -0.333
N -1.296 -0.695 -1.419
O -0.058 -1.674 0.282
C 0.835 -1.565 1.390
C 2.159 -0.946 0.979
C 1.928 0.362 0.229
C 0.949 0.111 -0.907
N 0.812 1.301 -1.737
O 0.352 0.910 -3.044
H -2.413 0.365 2.192
H -3.043 -0.150 0.627
H -1.965 -1.221 1.550
H -2.036 1.828 -0.522
H -0.412 2.317 -0.034
H -1.720 2.294 1.159
H -0.841 -1.306 -2.087
H -2.098 -1.198 -1.060
H 0.972 -2.584 1.745
H 0.370 -0.972 2.180
H 2.693 -1.642 0.330
H 2.773 -0.782 1.866
H 1.526 1.122 0.901
H 2.871 0.736 -0.177
H 1.328 -0.717 -1.521
H 1.747 1.635 -1.942
H -0.602 0.870 -2.911

CN(C)[C@]1(/N=C/[C@H]2CCCNCC2)C[C@@H]2CCC[C@H](CCO)[C@@H]2C1, C20H37N3O:

Rotational constants (GHz): 0.303, 0.182, 0.135

61
CN(C)[C@]1(/N=C/[C@H]2CCCNCC2)C[C@@H]2CCC[C@H](CCO)[C@@H]2C1 C20H37N3O
C -0.799 2.018 -2.813
N -1.048 2.567 -1.486
C -2.456 2.927 -1.382
C -0.646 1.663 -0.409
N -1.437 0.426 -0.504
C -1.742 -0.264 0.512
C -2.432 -1.597 0.408
C -2.876 -1.921 -1.018
C -1.809 -2.520 -1.933
C -1.668 -4.030 -1.793
N -1.014 -4.429 -0.556
C -1.730 -4.090 0.669
C -1.496 -2.635 1.065
C -0.702 2.395 0.957
C 0.656 2.162 1.649
C 1.539 3.406 1.539
C 2.989 3.124 1.907
C 3.557 2.027 1.014
C 2.751 0.738 1.144
C 3.337 -0.369 0.268
C 2.601 -1.697 0.348
O 2.569 -2.235 1.663
C 1.260 0.968 0.890
C 0.829 1.239 -0.548
H 0.260 1.814 -2.947
H -1.093 2.763 -3.552
H -1.363 1.096 -3.000
H -2.682 3.684 -2.132
H -2.669 3.348 -0.401
H -3.120 2.068 -1.543
H -1.481 0.035 1.536
H -3.333 -1.533 1.029
H -3.720 -2.615 -0.974
H -3.251 -0.997 -1.458
H -2.090 -2.312 -2.967
H -0.843 -2.040 -1.767
H -2.672 -4.475 -1.893
H -1.061 -4.413 -2.613
H -0.852 -5.426 -0.579
H -2.808 -4.301 0.602
H -1.326 -4.727 1.456
H -1.583 -2.536 2.149
H -0.457 -2.413 0.810
H -1.539 2.045 1.561
H -0.855 3.459 0.779
H 0.532 1.917 2.708
H 1.122 4.194 2.170
H 1.499 3.782 0.512
H 3.051 2.807 2.953
H 3.583 4.035 1.815
H 4.599 1.825 1.269
H 3.548 2.364 -0.027
H 2.848 0.423 2.192
H 3.341 -0.041 -0.776
H 4.379 -0.529 0.556
H 1.586 -1.603 -0.050
H 3.114 -2.442 -0.257
H 2.055 -1.643 2.215
H 0.724 0.069 1.216
H 0.931 0.376 -1.205
H 1.392 2.070 -0.978

CN(C)[C@]1(/N=C/[C@H]2CCCNCC2)C[C@@H]2CCC[C@@H](CCO)[C@@H]2C1, C20H37N3O:

Rotational constants (GHz): 0.289, 0.134, 0.113

61
CN(C)[C@]1(/N=C/[C@H]2CCCNCC2)C[C@@H]2CCC[C@@H](CCO)[C@@H]2C1 C20H37N3O
C -4.016 -0.484 0.631
N -3.160 -0.715 -0.523
C -3.080 -2.145 -0.787
C -1.853 -0.082 -0.364
N -1.150 -0.689 0.775
C -0.479 0.013 1.587
C 0.316 -0.576 2.718
C 0.103 -2.077 2.900
C 0.266 -2.517 4.354
C 1.682 -2.447 4.904
N 2.298 -1.132 4.739
C 2.784 -0.906 3.381
C 1.781 -0.163 2.500
C -1.999 1.452 -0.329
C -0.728 2.046 -0.965
C -1.042 3.026 -2.088
C 0.238 3.592 -2.712
C 1.364 2.547 -2.754
C 0.808 1.126 -2.823
C 1.898 0.083 -3.069
C 2.486 0.093 -4.469
O 1.557 -0.323 -5.460
C 0.067 0.833 -1.515
C -0.964 -0.289 -1.597
H -4.134 0.584 0.806
H -3.627 -0.949 1.547
H -5.000 -0.902 0.426
H -2.623 -2.705 0.037
H -2.509 -2.331 -1.694
H -4.091 -2.519 -0.946
H -0.399 1.104 1.497
H -0.018 -0.077 3.634
H -0.906 -2.320 2.567
H 0.776 -2.639 2.245
H -0.081 -3.547 4.460
H -0.383 -1.896 4.976
H 1.658 -2.676 5.970
H 2.290 -3.226 4.417
H 3.070 -1.055 5.383
H 3.703 -0.321 3.428
H 3.042 -1.861 2.906
H 2.052 -0.339 1.454
H 1.865 0.912 2.674
H -2.187 1.835 0.674
H -2.869 1.697 -0.940
H -0.130 2.569 -0.213
H -1.678 3.834 -1.720
H -1.627 2.499 -2.848
H 0.021 3.944 -3.722
H 0.572 4.463 -2.146
H 1.974 2.616 -1.847
H 2.033 2.754 -3.589
H 0.078 1.075 -3.642
H 1.501 -0.916 -2.880
H 2.705 0.251 -2.348
H 2.890 1.079 -4.716
H 3.307 -0.619 -4.528
H 0.836 0.308 -5.480
H 0.824 0.554 -0.774
H -0.518 -1.281 -1.618
H -1.591 -0.166 -2.485

CN(C)[C@]1(/N=C\c2c[nH]cn2)CC[C@H]1Cl, C10H15ClN4:

Rotational constants (GHz): 1.039, 0.337, 0.314

30
CN(C)[C@]1(/N=C\c2c[nH]cn2)CC[C@H]1Cl C10H15ClN4
C -0.122 2.080 1.169
N 0.284 0.688 1.089
C 0.832 0.268 2.377
C -0.742 -0.228 0.625
N -0.213 -1.574 0.497
C 0.673 -1.865 -0.375
C 1.372 -1.083 -1.395
C 1.546 0.265 -1.607
N 2.305 0.361 -2.740
C 2.568 -0.905 -3.169
N 2.029 -1.799 -2.386
C -1.609 0.124 -0.625
C -2.807 -0.559 0.073
C -2.096 -0.307 1.401
Cl -2.305 -1.469 2.718
H -0.461 2.445 0.202
H -0.913 2.266 1.908
H 0.745 2.669 1.465
H 0.106 0.382 3.193
H 1.704 0.881 2.602
H 1.133 -0.774 2.331
H 0.965 -2.912 -0.414
H 1.236 1.116 -1.034
H 2.635 1.212 -3.158
H 3.154 -1.106 -4.048
H -1.267 -0.296 -1.566
H -1.773 1.193 -0.736
H -2.832 -1.623 -0.147
H -3.793 -0.122 -0.052
H -2.355 0.671 1.800

CN(C)[C@]1(/N=C/c2nnno2)CNc2ncsc2C1, C10H13N7OS:

Rotational constants (GHz): 0.843, 0.167, 0.158

32
CN(C)[C@]1(/N=C/c2nnno2)CNc2ncsc2C1 C10H13N7OS
C -0.532 -2.195 0.087
N -0.918 -0.827 -0.238
C -1.560 -0.796 -1.545
C 0.040 0.250 -0.035
N -0.627 1.541 0.207
C -1.838 1.525 0.581
C -2.521 2.782 0.881
N -3.753 2.878 1.284
N -3.945 4.233 1.437
N -2.919 4.885 1.149
O -1.918 3.955 0.765
C 0.975 0.524 -1.232
N 1.762 -0.665 -1.517
C 2.465 -1.123 -0.413
N 3.543 -1.954 -0.563
C 3.984 -2.305 0.611
S 3.128 -1.659 1.953
C 2.086 -0.831 0.868
C 0.909 0.022 1.218
H 0.187 -2.617 -0.621
H -0.120 -2.262 1.089
H -1.436 -2.803 0.063
H -2.443 -1.433 -1.512
H -1.886 0.214 -1.788
H -0.906 -1.159 -2.346
H -2.427 0.618 0.703
H 0.387 0.785 -2.109
H 1.595 1.387 -0.970
H 2.340 -0.601 -2.340
H 4.835 -2.952 0.757
H 1.227 1.001 1.578
H 0.287 -0.419 1.999

CN(C)[C@]1(/N=N/c2ccccc2)CCCCCS1, C14H21N3S:

Rotational constants (GHz): 0.820, 0.208, 0.196

39
CN(C)[C@]1(/N=N/c2ccccc2)CCCCCS1 C14H21N3S
C 1.437 0.774 2.176
N 0.912 1.347 0.940
C -0.183 2.255 1.270
C 0.540 0.358 -0.051
N -0.638 -0.399 0.442
N -1.375 -0.823 -0.463
C -2.495 -1.590 -0.011
C -2.766 -1.856 1.332
C -3.883 -2.610 1.659
C -4.724 -3.096 0.658
C -4.448 -2.826 -0.676
C -3.330 -2.070 -1.012
C 1.612 -0.714 -0.287
C 3.025 -0.245 -0.623
C 3.199 0.682 -1.826
C 2.797 2.128 -1.542
C 1.322 2.480 -1.758
S 0.101 1.152 -1.653
H 0.703 0.142 2.691
H 2.332 0.189 1.989
H 1.706 1.596 2.838
H 0.214 3.072 1.871
H -0.619 2.659 0.361
H -0.977 1.757 1.841
H -2.104 -1.472 2.092
H -4.101 -2.822 2.696
H -5.592 -3.683 0.923
H -5.099 -3.202 -1.452
H -3.090 -1.840 -2.041
H 1.227 -1.329 -1.101
H 1.655 -1.358 0.596
H 3.610 -1.151 -0.793
H 3.471 0.247 0.244
H 4.259 0.672 -2.086
H 2.658 0.293 -2.691
H 3.385 2.798 -2.173
H 3.059 2.358 -0.509
H 1.036 3.290 -1.088
H 1.166 2.833 -2.779